# Computed electron affinities of radicals (gas phase, 298.15 K, ±0.5 kcal/mol)

radical,anion,electron affinity (kcal/mol)
[NH]N1CC(Cc2ccccc2)CC1=O,[NH-]N1CC(Cc2ccccc2)CC1=O,23.2
NN1CC(Cc2ccccc2)[CH]C1=O,NN1CC(Cc2ccccc2)[CH-]C1=O,41.3
[NH]N1CC(Cl)CC1=O,[NH-]N1CC(Cl)CC1=O,28.8
[NH]N1CC(O)CC1=O,[NH-]N1CC(O)CC1=O,26.5
NN1CC([O])CC1=O,NN1CC([O-])CC1=O,57.8
NN1CC(O)[CH]C1=O,NN1CC(O)[CH-]C1=O,49.0
[NH]N1CC(S)CC1=O,[NH-]N1CC(S)CC1=O,26.9
NN1CC([S])CC1=O,NN1CC([S-])CC1=O,59.8
NN1CC(S)[CH]C1=O,NN1CC(S)[CH-]C1=O,47.6
[NH]N1CC([N+](=O)[O-])CC1=O,[NH-]N1CC([N+](=O)[O-])CC1=O,33.9
NN1CC([N+](=O)[O-])[CH]C1=O,NN1CC([N+](=O)[O-])[CH-]C1=O,60.0
[NH]N1CC(c2ccccc2)CC1=O,[NH-]N1CC(c2ccccc2)CC1=O,25.6
NN1CC(c2ccccc2)[CH]C1=O,NN1CC(c2ccccc2)[CH-]C1=O,43.4
[NH]N1CCCC1=O,[NH-]N1CCCC1=O,21.0
NN1CC[CH]C1=O,NN1CC[CH-]C1=O,36.6
[O]C(=O)C1CC(=O)N(Br)C1,O=C([O-])C1CC(=O)N(Br)C1,93.6
O=C(O)[C]1CC(=O)N(Br)C1,O=C(O)[C-]1CC(=O)N(Br)C1,53.1
O=C(O)C1[CH]C(=O)N(Br)C1,O=C(O)C1[CH-]C(=O)N(Br)C1,63.2
[O]C(=O)C1CC(=O)N(C2CC2)C1,O=C([O-])C1CC(=O)N(C2CC2)C1,88.1
O=C(O)[C]1CC(=O)N(C2CC2)C1,O=C(O)[C-]1CC(=O)N(C2CC2)C1,46.0
O=C(O)C1[CH]C(=O)N(C2CC2)C1,O=C(O)C1[CH-]C(=O)N(C2CC2)C1,43.2
[O]C(=O)C1CC(=O)N(CO)C1,O=C([O-])C1CC(=O)N(CO)C1,90.4
O=C(O)[C]1CC(=O)N(CO)C1,O=C(O)[C-]1CC(=O)N(CO)C1,49.3
O=C(O)C1[CH]C(=O)N(CO)C1,O=C(O)C1[CH-]C(=O)N(CO)C1,57.9
[O]CN1CC(C(=O)O)CC1=O,O=C(O)C1CC(=O)N(C[O-])C1,60.9
[O]C(=O)C1CC(=O)N([N+](=O)[O-])C1,O=C([O-])C1CC(=O)N([N+](=O)[O-])C1,99.1
O=C(O)[C]1CC(=O)N([N+](=O)[O-])C1,O=C(O)[C-]1CC(=O)N([N+](=O)[O-])C1,58.9
O=C(O)C1[CH]C(=O)N([N+](=O)[O-])C1,O=C(O)C1[CH-]C(=O)N([N+](=O)[O-])C1,71.2
[O]C(=O)C1CC(=O)N(c2ccccc2)C1,O=C([O-])C1CC(=O)N(c2ccccc2)C1,91.6
O=C(O)[C]1CC(=O)N(c2ccccc2)C1,O=C(O)[C-]1CC(=O)N(c2ccccc2)C1,50.3
O=C(O)C1[CH]C(=O)N(c2ccccc2)C1,O=C(O)C1[CH-]C(=O)N(c2ccccc2)C1,58.2